# Computed enthalpies of homolysis (gas phase, 298.15 K, ±3 kJ/mol)

## COC(=O)c1cc2cccc(C(=O)O)c2[nH]1

bond: radicals formed | enthalpy of homolysis (kJ/mol)
C-O: methyl radical ([CH3]) + [O]C(=O)c1cc2cccc(C(=O)O)c2[nH]1 | 374.6
C-H: [CH2]OC(=O)c1cc2cccc(C(=O)O)c2[nH]1 + hydrogen atom ([H]) | 415.5
C-O: methoxy radical (C[O]) + O=[C]c1cc2cccc(C(=O)O)c2[nH]1 | 423.2
N-H: COC(=O)C1=Cc2cccc(C(=O)O)c2[N]1 + hydrogen atom ([H]) | 437.9
C-O: COC(=O)c1cc2cccc([C]=O)c2[nH]1 + hydroxyl radical ([OH]) | 461.3
O-H: COC(=O)c1cc2cccc(C([O])=O)c2[nH]1 + hydrogen atom ([H]) | 465.7
C-C: COC(=O)c1cc2ccc[c]c2[nH]1 + O=[C]O | 466.4
C-H: COC(=O)c1cc2[c]ccc(C(=O)O)c2[nH]1 + hydrogen atom ([H]) | 473.8
C-H: COC(=O)c1cc2c[c]cc(C(=O)O)c2[nH]1 + hydrogen atom ([H]) | 475.1
C-H: COC(=O)c1cc2cc[c]c(C(=O)O)c2[nH]1 + hydrogen atom ([H]) | 477.7
C-C: CO[C]=O + O=C(O)c1cccc2c[c][nH]c12 | 483.3
C-H: COC(=O)c1[c]c2cccc(C(=O)O)c2[nH]1 + hydrogen atom ([H]) | 505.8

## COC(=O)c1cc2cccc(C(=O)OC)c2[nH]1

C-O: methyl radical ([CH3]) + COC(=O)c1cccc2cc(C([O])=O)[nH]c12 | 373.7
C-O: COC(=O)c1cc2cccc(C([O])=O)c2[nH]1 + methyl radical ([CH3]) | 374.1
C-H: [CH2]OC(=O)c1cc2cccc(C(=O)OC)c2[nH]1 + hydrogen atom ([H]) | 415.2
C-H: [CH2]OC(=O)c1cccc2cc(C(=O)OC)[nH]c12 + hydrogen atom ([H]) | 415.3
C-O: methoxy radical (C[O]) + COC(=O)c1cccc2cc([C]=O)[nH]c12 | 422.6
C-O: COC(=O)c1cc2cccc([C]=O)c2[nH]1 + methoxy radical (C[O]) | 423.7
N-H: COC(=O)C1=Cc2cccc(C(=O)OC)c2[N]1 + hydrogen atom ([H]) | 436.5
C-C: COC(=O)c1cc2ccc[c]c2[nH]1 + CO[C]=O | 470.4
C-H: COC(=O)c1cc2[c]ccc(C(=O)OC)c2[nH]1 + hydrogen atom ([H]) | 473.7
C-H: COC(=O)c1cc2c[c]cc(C(=O)OC)c2[nH]1 + hydrogen atom ([H]) | 474.6
C-H: COC(=O)c1cc2cc[c]c(C(=O)OC)c2[nH]1 + hydrogen atom ([H]) | 477.0
C-C: CO[C]=O + COC(=O)c1cccc2c[c][nH]c12 | 483.4
C-H: COC(=O)c1[c]c2cccc(C(=O)OC)c2[nH]1 + hydrogen atom ([H]) | 505.5

## COC(=O)c1cc2cccc(C(C)=O)c2[nH]1

C-C: COC(=O)c1cc2cccc([C]=O)c2[nH]1 + methyl radical ([CH3]) | 361.7
C-O: methyl radical ([CH3]) + CC(=O)c1cccc2cc(C([O])=O)[nH]c12 | 373.8
C-H: [CH2]C(=O)c1cccc2cc(C(=O)OC)[nH]c12 + hydrogen atom ([H]) | 404.5
C-H: [CH2]OC(=O)c1cc2cccc(C(C)=O)c2[nH]1 + hydrogen atom ([H]) | 415.2
C-O: methoxy radical (C[O]) + CC(=O)c1cccc2cc([C]=O)[nH]c12 | 422.6
N-H: COC(=O)C1=Cc2cccc(C(C)=O)c2[N]1 + hydrogen atom ([H]) | 424.1
C-C: COC(=O)c1cc2ccc[c]c2[nH]1 + acetyl radical (C[C]=O) | 432.0
C-H: COC(=O)c1cc2cc[c]c(C(C)=O)c2[nH]1 + hydrogen atom ([H]) | 469.8
C-H: COC(=O)c1cc2[c]ccc(C(C)=O)c2[nH]1 + hydrogen atom ([H]) | 473.7
C-H: COC(=O)c1cc2c[c]cc(C(C)=O)c2[nH]1 + hydrogen atom ([H]) | 474.5
C-C: CO[C]=O + CC(=O)c1cccc2c[c][nH]c12 | 482.6
C-H: COC(=O)c1[c]c2cccc(C(C)=O)c2[nH]1 + hydrogen atom ([H]) | 505.4